Computed conformers (gas phase, atoms numbered as in the SMILES, hydrogens last, ±0.1 kcal/mol)

C=C[C@H](CC#N)C[C@H](C=C)Cc1ccccc1

| conformer | shape | relative energy (kcal/mol) |
| --- | --- | --- |
| 1 | C1-C2-C3-C4 -112°; C2-C3-C4-C5 178°; C2-C3-C7-C8 -57°; C3-C7-C8-C9 -59°; C7-C8-C9-C10 -111° | 0.00 |
| 2 | C1-C2-C3-C4 -113°; C2-C3-C4-C5 177°; C2-C3-C7-C8 -58°; C3-C7-C8-C9 -61°; C7-C8-C9-C10 -115° | 0.02 |
| 3 | C1-C2-C3-C4 -115°; C2-C3-C4-C5 -63°; C2-C3-C7-C8 -62°; C3-C7-C8-C9 -65°; C7-C8-C9-C10 -115° | 0.23 |
| 4 | C1-C2-C3-C4 -120°; C2-C3-C4-C5 174°; C2-C3-C7-C8 -70°; C3-C7-C8-C9 -71°; C7-C8-C9-C10 -14° | 0.30 |
| 5 | C1-C2-C3-C4 11°; C2-C3-C4-C5 174°; C2-C3-C7-C8 -58°; C3-C7-C8-C9 -56°; C7-C8-C9-C10 126° | 0.55 |

C=C[C@H](CC#N)C[C@@H](C=C)N(C)C

| conformer | shape | relative energy (kcal/mol) |
| --- | --- | --- |
| 1 | C1-C2-C3-C4 -123°; C2-C3-C4-C5 176°; C2-C3-C7-C8 -67°; C3-C7-C8-C9 180°; C7-C8-C9-C10 -124° | 0.00 |
| 2 | C1-C2-C3-C4 -123°; C2-C3-C4-C5 -63°; C2-C3-C7-C8 -63°; C3-C7-C8-C9 179°; C7-C8-C9-C10 -127° | 0.43 |
| 3 | C1-C2-C3-C4 -121°; C2-C3-C4-C5 177°; C2-C3-C7-C8 -66°; C3-C7-C8-C9 178°; C7-C8-C9-C10 5° | 1.00 |
| 4 | C1-C2-C3-C4 -123°; C2-C3-C4-C5 179°; C2-C3-C7-C8 81°; C3-C7-C8-C9 180°; C7-C8-C9-C10 -122° | 1.35 |
| 5 | C1-C2-C3-C4 9°; C2-C3-C4-C5 -71°; C2-C3-C7-C8 -54°; C3-C7-C8-C9 -174°; C7-C8-C9-C10 -125° | 1.85 |